# Calculated geometry of C=C(C)/C=C\C=C\C1CCC1, C11H16 (isolated molecules, Å, at the energy minimum)

Rotational constants (GHz): 3.529, 0.356, 0.342

27
C11H16
H -0.125 -1.555 -1.503
H 2.557 -0.677 -2.675
C 1.615 -1.220 -2.765
H 1.477 1.582 1.422
C 1.706 -2.697 -1.219
H 1.014 -3.272 -3.210
C 1.850 -2.745 -2.754
H -3.785 1.335 1.506
C 1.146 -0.291 -0.365
H 0.038 2.806 2.711
C 0.423 1.365 1.284
H -2.499 0.127 1.473
C -2.732 1.175 1.287
C 0.940 -1.357 -1.375
C -2.470 2.923 3.005
H 2.671 -2.525 -0.741
H -0.860 0.041 0.089
C 0.159 0.331 0.301
C -1.886 2.081 2.136
H 1.028 -0.785 -3.571
H 2.177 -0.010 -0.161
H -2.570 1.368 0.227
H -3.545 2.964 3.112
H -1.880 3.586 3.623
H 1.197 -3.514 -0.712
H 2.779 -3.124 -3.170
C -0.427 2.088 2.046